Relaxed molecules: calculated positions (Å); atoms in the order of the SMILES, hydrogens last

atom x y z
Si1 3.226 -0.905 0.556
N2 1.584 -0.473 0.927
C3 0.738 -0.165 0.026
C4 -0.640 0.194 0.350
C5 -1.525 0.515 -0.600
C6 -2.931 0.895 -0.312
Cl7 -4.058 -0.259 -1.097
H8 3.470 -2.268 1.056
H9 3.487 -0.855 -0.902
H10 4.117 0.040 1.250
H11 0.986 -0.151 -1.045
H12 -0.908 0.186 1.400
H13 -1.228 0.499 -1.644
H14 -3.177 1.872 -0.719
H15 -3.144 0.878 0.752

Bonds of each atom but hydrogen, with their lengths:
Si1: N2 1.738, H8 1.472, H9 1.482, H10 1.473
N2: Si1 1.738, C3 1.274
C3: N2 1.274, C4 1.460, H11 1.099
C4: C3 1.460, C5 1.337, H12 1.084
C5: C4 1.337, C6 1.485, H13 1.086
C6: C5 1.485, Cl7 1.794, H14 1.087, H15 1.085
Cl7: C6 1.794

Double bonds: N2=C3, C4=C5

SMILES: [SiH3]/N=C/C=C/CCl

atom x y z
N1 -0.450 -1.691 2.878
C2 -0.737 -1.594 1.759
C3 -1.089 -1.464 0.389
C4 -0.400 -0.660 -0.438
O5 -0.773 -0.606 -1.734
C6 0.786 0.156 -0.023
C7 0.552 1.640 -0.169
F8 0.330 1.940 -1.490
F9 1.660 2.314 0.204
H10 -1.927 -2.032 0.016
H11 -0.333 0.132 -2.166
H12 1.033 -0.048 1.016
H13 1.647 -0.102 -0.642
H14 -0.297 2.017 0.399

Bonds of each atom but hydrogen, with their lengths:
N1: C2 1.159
C2: N1 1.159, C3 1.420
C3: C2 1.420, C4 1.344, H10 1.079
C4: C3 1.344, O5 1.350, C6 1.498
O5: C4 1.350, H11 0.962
C6: C4 1.498, C7 1.509, H12 1.087, H13 1.091
C7: C6 1.509, F8 1.373, F9 1.349, H14 1.089
F8: C7 1.373
F9: C7 1.349

Double bond: C3=C4
Triple bond: N1#C2

SMILES: N#C/C=C(/O)CC(F)F